Computed conformers of FC[C@@H]1C=C(c2ccccc2)C1 (isolated molecules, atoms numbered as in the SMILES, hydrogens last, ±0.1 kcal/mol):

| conformer | shape | relative energy (kcal/mol) |
| --- | --- | --- |
| 1 | F1-C2-C3-C4 171°; C4-C5-C6-C7 179° | 0.00 |
| 2 | F1-C2-C3-C4 51°; C4-C5-C6-C7 0° | 0.75 |